## Conformers (calculated, isolated molecules, atoms numbered as in the SMILES, hydrogens last, from a machine-learned potential, ±0.004 eV)

### O=C(O)n1ncc(CCl)c1OCc1ncns1

conformer	shape	ΔE (eV)
1	O1-C2-O3-H18 179°; O1-C2-N4-N5 -177°; C6-C7-C8-Cl9 90°; C7-C10-O11-C12 106°; C10-O11-C12-C13 159°; hydrogen bond O3-H···N5 1.95 Å	0.000
2	O1-C2-O3-H18 179°; O1-C2-N4-N5 -178°; C6-C7-C8-Cl9 -63°; C7-C10-O11-C12 110°; C10-O11-C12-C13 -63°; hydrogen bond O3-H···N5 1.93 Å	0.015
3	O1-C2-O3-H18 180°; O1-C2-N4-N5 -180°; C6-C7-C8-Cl9 89°; C7-C10-O11-C12 81°; C10-O11-C12-C13 72°; hydrogen bond O3-H···N5 1.92 Å	0.035
4	O1-C2-O3-H18 -179°; O1-C2-N4-N5 177°; C6-C7-C8-Cl9 82°; C7-C10-O11-C12 -115°; C10-O11-C12-C13 116°; hydrogen bond O3-H···N5 1.93 Å	0.045

### O=C(O)n1nnc(Br)c1C(F)F

conformer	shape	ΔE (eV)
1	O1-C2-O3-H13 -180°; O1-C2-N4-N5 179°; C7-C9-C10-F11 93°; hydrogen bond O3-H···N5 1.98 Å	0.000
2	O1-C2-O3-H13 1°; O1-C2-N4-N5 -173°; C7-C9-C10-F11 15°	0.111
3	O1-C2-O3-H13 -3°; O1-C2-N4-N5 -10°; C7-C9-C10-F11 108°	0.218
4	O1-C2-O3-H13 173°; O1-C2-N4-N5 -24°; C7-C9-C10-F11 -121°	0.323

14
O=C(O)n1nnc(Br)c1C(F)F conformer 1, 0.000 eV
O -0.715 -1.997 1.113
C -0.542 -1.804 -0.048
O -0.726 -2.678 -1.017
N -0.087 -0.536 -0.535
N 0.120 -0.376 -1.858
N 0.538 0.829 -2.059
C 0.604 1.466 -0.854
Br 1.149 3.230 -0.755
C 0.210 0.609 0.142
C 0.051 0.768 1.623
F -1.231 1.108 1.898
F 0.842 1.776 2.045
H -0.506 -2.260 -1.868
H 0.292 -0.135 2.173

14
O=C(O)n1nnc(Br)c1C(F)F conformer 2, 0.111 eV
O -0.931 -0.098 -2.029
C 0.209 0.128 -1.745
O 1.216 0.312 -2.583
N 0.644 0.234 -0.408
N 1.906 0.631 -0.094
N 1.995 0.662 1.188
C 0.796 0.283 1.732
Br 0.596 0.198 3.569
C -0.091 0.008 0.728
C -1.505 -0.483 0.724
F -2.022 -0.352 1.963
F -1.521 -1.802 0.410
H 0.847 0.236 -3.472
H -2.137 0.043 0.016

14
O=C(O)n1nnc(Br)c1C(F)F conformer 3, 0.218 eV
O -2.833 -0.909 0.381
C -1.677 -0.700 0.555
O -1.004 -0.848 1.701
N -0.792 -0.258 -0.459
N -1.252 -0.274 -1.737
N -0.309 0.155 -2.498
C 0.780 0.468 -1.731
Br 2.307 1.137 -2.535
C 0.500 0.209 -0.417
C 1.293 0.410 0.836
F 0.762 1.438 1.547
F 2.556 0.748 0.514
H -1.651 -1.111 2.367
H 1.319 -0.466 1.476

14
O=C(O)n1nnc(Br)c1C(F)F conformer 4, 0.323 eV
O -0.270 -1.571 -2.624
C -0.483 -1.276 -1.499
O -1.552 -1.645 -0.811
N 0.461 -0.459 -0.758
N 1.747 -0.479 -1.176
N 2.433 0.320 -0.427
C 1.595 0.882 0.484
Br 2.180 2.117 1.736
C 0.329 0.400 0.301
C -0.910 0.758 1.028
F -1.453 -0.360 1.621
F -1.853 1.236 0.190
H -1.514 -1.409 0.125
H -0.711 1.486 1.809

### O=C(O)n1nnc(C(F)(F)/N=N/[C@@H]2CCN[C@@H]2C(F)F)n1

conformer	shape	ΔE (eV)
1	O1-C2-O3-H22 -180°; O1-C2-N4-N5 -179°; N6-C7-C8-F9 29°; C7-C8-N11-N12 60°; N11-N12-C13-C14 -111°; hydrogen bond O3-H···N5 2.03 Å	0.000
2	O1-C2-O3-H22 180°; O1-C2-N4-N5 -180°; N6-C7-C8-F9 69°; C7-C8-N11-N12 -84°; N11-N12-C13-C14 -104°; hydrogen bond O3-H···N5 2.05 Å	0.035
3	O1-C2-O3-H22 2°; O1-C2-N4-N5 -171°; N6-C7-C8-F9 -26°; C7-C8-N11-N12 70°; N11-N12-C13-C14 -119°	0.079
4	O1-C2-O3-H22 0°; O1-C2-N4-N5 -178°; N6-C7-C8-F9 152°; C7-C8-N11-N12 56°; N11-N12-C13-C14 -116°	0.083
5	O1-C2-O3-H22 0°; O1-C2-N4-N5 -180°; N6-C7-C8-F9 168°; C7-C8-N11-N12 -100°; N11-N12-C13-C14 -106°	0.095